Vibrations (computed, gas phase, harmonic):

c1nscc1CCC[C@H]1NCN[C@H]2CCCCC[C@@H]12, C15H25N3S

Harmonic vibrations (cm^-1): 8, 26, 33, 67, 83, 105, 128, 166, 178, 219, 235, 254, 273, 308, 322, 328, 347, 365, 394, 416, 473, 505, 515, 528, 569, 600, 629, 656, 662, 703, 733, 760, 780, 784, 799, 809, 839, 844, 868, 872, 882, 905, 909, 916, 953, 964, 982, 1004, 1013, 1024, 1039, 1055, 1071, 1083, 1095, 1109, 1129, 1139, 1150, 1156, 1162, 1165, 1194, 1203, 1225, 1241, 1254, 1259, 1272, 1289, 1308, 1311, 1323, 1326, 1339, 1342, 1353, 1369, 1373, 1376, 1382, 1388, 1391, 1396, 1397, 1408, 1417, 1418, 1422, 1474, 1480, 1484, 1490, 1493, 1496, 1498, 1503, 1510, 1510, 1525, 1569, 2985, 2992, 3007, 3015, 3020, 3026, 3027, 3029, 3035, 3039, 3040, 3042, 3055, 3064, 3067, 3077, 3081, 3082, 3083, 3090, 3109, 3191, 3230, 3488, 3519
Zero-point energy: 246.6 kcal/mol
Entropy at 298.15 K (vibrations below 60 cm^-1 counted as 60): 562.1 J/(mol K)
Rotational constants (GHz): 0.531, 0.210, 0.174

c1nscc1CCC[C@H]1NCN[C@@H]2CCCCC[C@H]21, C15H25N3S

Harmonic vibrations (cm^-1): 19, 36, 49, 64, 81, 103, 138, 154, 160, 229, 257, 266, 276, 288, 331, 334, 341, 385, 396, 432, 455, 492, 500, 534, 540, 568, 608, 641, 672, 695, 751, 758, 781, 788, 796, 798, 818, 854, 862, 878, 882, 892, 912, 918, 962, 973, 977, 1001, 1013, 1034, 1043, 1053, 1065, 1084, 1108, 1112, 1128, 1136, 1149, 1157, 1164, 1183, 1190, 1200, 1216, 1235, 1253, 1263, 1276, 1288, 1292, 1310, 1327, 1331, 1343, 1347, 1362, 1367, 1375, 1382, 1385, 1393, 1395, 1398, 1404, 1405, 1411, 1414, 1422, 1482, 1484, 1488, 1490, 1492, 1492, 1494, 1496, 1507, 1509, 1514, 1581, 2962, 3001, 3010, 3013, 3024, 3026, 3027, 3032, 3033, 3042, 3046, 3055, 3058, 3060, 3068, 3070, 3079, 3080, 3082, 3095, 3109, 3206, 3234, 3480, 3506
Zero-point energy: 246.6 kcal/mol
Entropy at 298.15 K (vibrations below 60 cm^-1 counted as 60): 562.8 J/(mol K)
Rotational constants (GHz): 0.570, 0.201, 0.181

COc1ccc(-c2cccc([S@](C)=O)c2)cc1, C14H14O2S

Harmonic vibrations (cm^-1): 34, 46, 53, 76, 104, 124, 150, 205, 229, 239, 256, 266, 292, 323, 345, 366, 412, 425, 454, 475, 505, 536, 581, 598, 648, 674, 692, 711, 738, 775, 801, 828, 835, 850, 923, 939, 952, 960, 975, 979, 995, 1011, 1027, 1057, 1084, 1090, 1114, 1127, 1131, 1183, 1185, 1200, 1213, 1279, 1289, 1310, 1328, 1332, 1340, 1346, 1431, 1452, 1465, 1469, 1480, 1507, 1507, 1517, 1560, 1612, 1629, 1642, 1662, 3023, 3042, 3092, 3153, 3157, 3160, 3173, 3182, 3184, 3187, 3189, 3203, 3207, 3222
Zero-point energy: 154.6 kcal/mol
Entropy at 298.15 K (vibrations below 60 cm^-1 counted as 60): 529.4 J/(mol K)
Rotational constants (GHz): 0.962, 0.184, 0.162

O=C(Nc1cccnc1)C1(S(=O)(=O)Nc2c[nH]nn2)CC1, C11H12N6O3S

Harmonic vibrations (cm^-1): 22, 32, 40, 57, 64, 88, 114, 121, 155, 208, 240, 258, 278, 298, 307, 324, 358, 364, 383, 413, 422, 459, 518, 542, 568, 594, 611, 639, 659, 680, 708, 725, 727, 750, 776, 791, 808, 819, 822, 854, 904, 917, 925, 929, 963, 981, 984, 999, 1006, 1038, 1045, 1064, 1066, 1080, 1116, 1133, 1136, 1169, 1204, 1214, 1222, 1255, 1262, 1264, 1282, 1317, 1336, 1351, 1366, 1393, 1443, 1448, 1452, 1490, 1512, 1520, 1595, 1617, 1636, 1647, 1748, 3136, 3158, 3160, 3183, 3208, 3253, 3256, 3267, 3298, 3520, 3561, 3648
Zero-point energy: 154.8 kcal/mol
Entropy at 298.15 K (vibrations below 60 cm^-1 counted as 60): 571.6 J/(mol K)
Rotational constants (GHz): 0.531, 0.246, 0.212

CCS(=O)(=O)c1[nH]cnc1OC, C6H10N2O3S

Harmonic vibrations (cm^-1): 34, 62, 85, 105, 126, 174, 206, 217, 252, 287, 322, 330, 357, 420, 520, 562, 572, 583, 678, 709, 738, 758, 788, 841, 954, 995, 1036, 1061, 1089, 1110, 1163, 1184, 1187, 1214, 1239, 1272, 1314, 1328, 1374, 1379, 1418, 1456, 1467, 1488, 1497, 1503, 1509, 1513, 1526, 1620, 3051, 3058, 3062, 3117, 3130, 3138, 3145, 3176, 3272, 3643
Zero-point energy: 107.8 kcal/mol
Entropy at 298.15 K (vibrations below 60 cm^-1 counted as 60): 461.8 J/(mol K)
Rotational constants (GHz): 1.233, 0.670, 0.582

COC(=O)C[C@H](O)CC(N)=O, C6H11NO4

Harmonic vibrations (cm^-1): 34, 42, 67, 90, 152, 161, 194, 221, 304, 319, 366, 388, 422, 476, 514, 543, 609, 615, 650, 722, 763, 843, 883, 912, 941, 1002, 1035, 1088, 1096, 1152, 1186, 1216, 1226, 1243, 1249, 1272, 1348, 1387, 1403, 1405, 1450, 1462, 1472, 1484, 1498, 1508, 1632, 1762, 1766, 3016, 3054, 3069, 3071, 3114, 3137, 3155, 3188, 3567, 3713, 3736
Zero-point energy: 113.5 kcal/mol
Entropy at 298.15 K (vibrations below 60 cm^-1 counted as 60): 454.6 J/(mol K)
Rotational constants (GHz): 2.257, 0.538, 0.488